Reaction thermochemistry, calculated (isolated molecules, 298.15 K, machine-learned potential, ±0.8 kcal/mol)

reaction	type	heat of reaction (kcal/mol)
O=C=C(CF)CCc1ccccc1 + ClCl = O=C=C(CF)CCc1cccc(Cl)c1 + Cl	chlorination of the aromatic ring	-29.7
O=C=C(CF)CCc1ccccc1 + O[N+](=O)[O-] = O=C=C(CF)CCc1ccc([N+](=O)[O-])cc1 + O	nitration of the aromatic ring with nitric acid	-31.0